Computed electron affinities of radicals (isolated molecules, 298.15 K, ±0.5 kcal/mol)

radical: anion, electron affinity (kcal/mol)
[NH]Cc1ccnc(C(=O)O)c1: [NH-]Cc1ccnc(C(=O)O)c1, 38.4
NCc1ccnc(C([O])=O)c1: NCc1ccnc(C(=O)[O-])c1, 82.3